# Isomers of C6H10O3, computed (gas phase, 298.15 K, machine-learned potential, ±1.7 kJ/mol)

isomer	ΔH relative to the lowest isomer listed (kJ/mol)
CC(=O)OCCCC=O	0
COC(=O)CCCC=O	10
CCCC(=O)OCC=O	15
C=C(C)COC(=O)CO	51
O=C(O)CCC[C@H]1CO1	62
C=CCC(=O)OCCO	62
O=C(CO)OCC1CC1	85
O=C(CC1CCC1)OO	279
C=C(C)COOC(C)=O	280
C=CCCOOC(C)=O	296
C=C(C)CC(=O)OOC	297
COOC(=O)CC1CC1	334